**Dissociation curves of CCC1CCC1 and c1ccsc1 (thiophene), C···S (calculated, gas phase, molecules kept rigid in the shapes that they have in contact, zero with the same shapes far apart, ±0.1 kcal/mol)**

{"distance_angstrom": 3.47, "energy_kcal_per_mol": -1.3}
{"distance_angstrom": 3.67, "energy_kcal_per_mol": -2.9}
{"distance_angstrom": 3.87, "energy_kcal_per_mol": -3.2}
{"distance_angstrom": 4.07, "energy_kcal_per_mol": -3.0}
{"distance_angstrom": 4.27, "energy_kcal_per_mol": -2.7}
{"distance_angstrom": 4.57, "energy_kcal_per_mol": -2.0}
{"distance_angstrom": 4.87, "energy_kcal_per_mol": -1.5}
{"distance_angstrom": 5.37, "energy_kcal_per_mol": -0.9}
{"distance_angstrom": 5.87, "energy_kcal_per_mol": -0.5}
{"distance_angstrom": 6.87, "energy_kcal_per_mol": -0.2}
{"distance_angstrom": 7.87, "energy_kcal_per_mol": -0.1}
{"distance_angstrom": 9.87, "energy_kcal_per_mol": 0.0}